Distorted molecules: calculated positions (Å) and forces (kcal/mol/Å, ±0.2); atoms in the order of the SMILES, hydrogens last

## OB(O)C[C@H](O)[C@H](O)Cl

Energy above the relaxed shape: 81.7 kcal/mol

atom x y z Fx Fy Fz
O1 -2.555 -0.291 0.762 73.4 -14.7 40.8
B2 -1.964 0.562 -0.113 -74.6 24.8 -55.9
O3 -3.014 1.259 -0.820 59.8 30.5 -31.9
C4 -0.443 0.619 -0.516 -36.9 55.0 174.4
C5 0.299 -0.503 0.117 54.3 -58.5 -217.6
O6 0.287 -0.826 1.338 -72.9 -111.3 97.3
C7 1.722 -0.279 -0.256 134.7 -42.5 -75.6
O8 2.572 -1.658 -0.023 -67.9 76.2 33.0
Cl9 2.591 1.150 0.568 -20.0 -25.6 4.3
H10 -1.761 -0.654 1.295 -51.2 6.7 -21.1
H11 -2.708 1.900 -1.576 -16.2 -47.4 55.8
H12 0.010 1.570 0.119 -27.8 -39.9 -32.5
H13 -0.291 0.907 -1.453 23.1 7.8 -93.3
H14 0.109 -1.567 -0.444 1.4 58.2 16.3
H15 0.499 -0.135 1.838 34.1 102.4 85.1
H16 2.072 -0.017 -1.361 -35.6 -21.2 52.1
H17 2.153 -1.886 0.860 22.3 -0.6 -31.1

## C=C/C=C/[C@H]1C[C@@H]1Oc1ccccc1

Energy above the relaxed shape: 134.1 kcal/mol

atom x y z Fx Fy Fz
C1 2.813 3.598 -1.683 -143.5 -62.5 126.9
C2 1.574 2.985 -1.972 80.9 12.0 -47.2
C3 0.673 2.371 -1.081 32.7 23.8 112.9
C4 -0.421 1.694 -1.326 -32.3 -69.5 -28.6
C5 -1.315 0.863 -0.348 203.5 295.3 95.7
C6 -2.656 0.792 -0.673 -156.4 13.1 -34.9
C7 -1.744 -0.327 -0.535 -37.2 -222.0 -175.4
O8 -2.100 -1.166 0.385 53.1 -102.1 123.8
C9 -0.859 -1.873 1.023 -96.5 55.6 -78.0
C10 -1.098 -2.747 1.997 -138.2 64.6 -39.7
C11 -0.140 -3.279 2.610 177.7 -164.2 151.4
C12 1.218 -3.045 2.288 -37.2 82.7 -99.9
C13 1.474 -2.084 1.119 -32.1 -112.4 99.1
C14 0.334 -1.697 0.465 74.9 72.6 -25.4
H15 3.068 3.943 -0.649 -7.4 -17.6 -20.7
H16 3.293 4.038 -2.379 80.2 57.8 -114.1
H17 1.433 2.725 -3.054 -2.4 13.3 21.1
H18 0.971 2.497 0.039 -12.7 -3.3 -42.0
H19 -0.562 1.495 -2.410 -13.3 2.2 15.3
H20 -1.052 1.169 0.745 -10.9 -12.3 -42.5
H21 -3.470 0.844 0.126 32.2 -0.5 -28.9
H22 -3.019 1.027 -1.710 13.0 -0.3 29.5
H23 -1.372 -0.924 -1.525 -21.1 37.0 41.9
H24 -2.095 -2.780 2.295 -36.0 -14.5 12.6
H25 -0.263 -4.217 3.498 -1.2 71.1 -59.9
H26 2.036 -3.565 2.614 36.4 -26.7 32.2
H27 2.475 -1.997 0.789 14.3 12.1 -9.9
H28 0.592 -0.900 -0.224 -20.3 -5.7 -15.5

## O=[N+]([O-])c1ccc(/C=C\CS)cc1

Energy above the relaxed shape: 6.2 kcal/mol

atom x y z Fx Fy Fz
O1 1.211 -2.285 3.891 16.8 -51.5 24.7
N2 0.821 -1.201 3.622 -12.7 55.3 -47.4
O3 0.733 -0.238 4.362 -1.4 1.6 13.5
C4 0.465 -0.956 2.180 -7.4 -7.7 22.8
C5 0.513 -2.043 1.341 -10.6 15.1 -44.9
C6 0.123 -1.819 -0.020 14.5 -5.9 64.8
C7 -0.288 -0.578 -0.414 -8.6 33.6 -30.7
C8 -0.645 -0.392 -1.846 -11.8 -24.1 14.7
C9 -0.442 0.648 -2.636 22.7 22.8 -0.6
C10 0.299 1.898 -2.284 -3.5 5.5 20.7
S11 -0.835 3.349 -2.240 -6.5 -11.9 8.8
C12 -0.362 0.508 0.486 5.8 -23.2 14.4
C13 -0.008 0.303 1.813 6.8 -14.6 -19.9
H14 0.840 -3.011 1.657 2.2 -4.0 5.9
H15 0.155 -2.633 -0.683 0.0 -17.7 -19.5
H16 -1.147 -1.233 -2.324 2.3 -0.6 5.9
H17 -0.765 0.564 -3.649 -5.8 1.8 -12.7
H18 0.836 1.828 -1.319 -8.9 -1.2 -13.1
H19 1.033 2.184 -3.024 2.6 -2.7 -8.7
H20 -1.784 2.740 -1.475 8.7 7.6 -7.9
H21 -0.724 1.464 0.173 -3.4 7.0 -3.4
H22 -0.048 1.067 2.542 -2.0 14.4 12.6